# Calculated isomers (gas phase, 298.15 K)

## C16H22N2O2 (±0.3 kcal/mol)

isomer: enthalpy above the lowest of these (kcal/mol)
CC(C)c1cccc(/N=N/[C@H]2CCOC[C@@H](C=O)C2)c1: 0.0
CC(C)c1cccc(/N=N/[C@H]2CCOC[C@H](C=O)C2)c1: 0.6

## C13H10N6O (±0.9 kcal/mol)

O=C(Nc1cnc2ccccc2c1)Nc1ncncn1: 0.0
O=C(Nc1cnncn1)Nc1nccc2ccccc12: 25.1
O=C(Nc1ccnnc1)Nc1cccc2cncnc12: 33.0
O=C(Nc1ccccc1)Nc1nccc2cnnnc12: 46.9
Nc1ccc(C(=O)Nc2ccc3ccnnc3c2)nn1: 51.6
Nc1ccccc1C(=O)Nc1nnnc2cccnc12: 52.5
CC(=O)[C@H](c1ccncc1)c1nnc2ncncc2n1: 66.0
c1cc2cc(NCc3cnc4onnc4c3)ncc2[nH]1: 68.8